Calculated bond dissociation enthalpy by substituent (isolated molecules, 298.15 K, from a machine-learned potential, ±0.6 kcal/mol):

| substituent | molecule | product | bond dissociation enthalpy (kcal/mol) |
| --- | --- | --- | --- |
| H | CC(=O)CC(=O)O | CC(=O)[CH]C(=O)O + [H] | 91.2 |
| cyclopropyl | O=C(O)CC(=O)CC1CC1 | O=C(O)[CH]C(=O)CC1CC1 + [H] | 91.5 |
| 2-hydroxyethyl | O=C(O)CC(=O)CCCO | O=C(O)[CH]C(=O)CCCO + [H] | 92.0 |
| dimethylamino | CN(C)CC(=O)CC(=O)O | CN(C)CC(=O)[CH]C(=O)O + [H] | 92.0 |
| hydroxy | O=C(O)CC(=O)CO | O=C(O)[CH]C(=O)CO + [H] | 92.1 |
| amino | NCC(=O)CC(=O)O | NCC(=O)[CH]C(=O)O + [H] | 92.2 |
| 4-(trifluoromethyl)phenyl | O=C(O)CC(=O)Cc1ccc(C(F)(F)F)cc1 | O=C(O)[CH]C(=O)Cc1ccc(C(F)(F)F)cc1 + [H] | 92.5 |
| 2-thienyl | O=C(O)CC(=O)Cc1cccs1 | O=C(O)[CH]C(=O)Cc1cccs1 + [H] | 92.5 |
| bromo | O=C(O)CC(=O)CBr | O=C(O)[CH]C(=O)CBr + [H] | 92.8 |
| formyl | O=CCC(=O)CC(=O)O | O=CCC(=O)[CH]C(=O)O + [H] | 93.1 |
| trifluoromethyl | O=C(O)CC(=O)CC(F)(F)F | O=C(O)[CH]C(=O)CC(F)(F)F + [H] | 93.3 |
| methylsulfonyl | CS(=O)(=O)CC(=O)CC(=O)O | CS(=O)(=O)CC(=O)[CH]C(=O)O + [H] | 93.6 |

| substituent | molecule | product | bond dissociation enthalpy (kcal/mol) |
| --- | --- | --- | --- |
| cyano | CS(=O)(=O)CC(=O)c1cccc(C#N)c1 | CS(=O)(=O)C[C]=O + N#Cc1c[c]ccc1 | 100.1 |
| bromo | CS(=O)(=O)CC(=O)c1cccc(Br)c1 | CS(=O)(=O)C[C]=O + Brc1c[c]ccc1 | 100.2 |
| chloro | CS(=O)(=O)CC(=O)c1cccc(Cl)c1 | CS(=O)(=O)C[C]=O + Clc1c[c]ccc1 | 100.3 |
| formyl | CS(=O)(=O)CC(=O)c1cccc(C=O)c1 | CS(=O)(=O)C[C]=O + O=Cc1c[c]ccc1 | 100.4 |
| fluoro | CS(=O)(=O)CC(=O)c1cccc(F)c1 | CS(=O)(=O)C[C]=O + Fc1c[c]ccc1 | 100.4 |
| methyl | Cc1cccc(C(=O)CS(C)(=O)=O)c1 | Cc1c[c]ccc1 + CS(=O)(=O)C[C]=O | 101.1 |
| hydroxy | CS(=O)(=O)CC(=O)c1cccc(O)c1 | CS(=O)(=O)C[C]=O + Oc1c[c]ccc1 | 101.1 |
| vinyl | C=Cc1cccc(C(=O)CS(C)(=O)=O)c1 | C=Cc1c[c]ccc1 + CS(=O)(=O)C[C]=O | 101.3 |
| hydroxymethyl | CS(=O)(=O)CC(=O)c1cccc(CO)c1 | CS(=O)(=O)C[C]=O + OCc1c[c]ccc1 | 101.3 |
| acetoxy | CC(=O)Oc1cccc(C(=O)CS(C)(=O)=O)c1 | CC(=O)Oc1c[c]ccc1 + CS(=O)(=O)C[C]=O | 101.4 |
| ethyl | CCc1cccc(C(=O)CS(C)(=O)=O)c1 | CCc1c[c]ccc1 + CS(=O)(=O)C[C]=O | 101.4 |
| dimethylamino | CN(C)c1cccc(C(=O)CS(C)(=O)=O)c1 | CN(C)c1c[c]ccc1 + CS(=O)(=O)C[C]=O | 101.7 |